Calculated isomers (isolated molecules, 298.15 K, from a machine-learned potential, ±0.4 kcal/mol)

**C4H8F2N2**

isomer,enthalpy above the lowest of these (kcal/mol)
FN1CCN(F)CC1,81.2
NC[C@@H]1C[N@@]1C(F)F,14.9
N=C(CCN)C(F)F,0.0

**C9H14ClN7O2**

isomer,enthalpy above the lowest of these (kcal/mol)
O=C(NCN1CCC[C@@H](/C=N/O)[C@@H]1Cl)n1cnnn1,2.5
O=C(NCN1CCC[C@@H](/C=N\O)[C@@H]1Cl)n1cnnn1,1.9
O=C(NCN1CCC[C@@H](/C=N/O)[C@H]1Cl)n1cnnn1,0.1
O=C(NCN1CCC[C@@H](/C=N\O)[C@H]1Cl)n1cnnn1,0.0

**C10H15NOS**

isomer,enthalpy above the lowest of these (kcal/mol)
O=C(NC1CC1)[C@@H]1CSC[C@@H]2C[C@@H]21,26.1
CC[C@@]1(OC)CCc2csnc2C1,0.0

**C17H23N3O4**

isomer,enthalpy above the lowest of these (kcal/mol)
C#Cc1cn(CC[C@@]23CCCC[C@H]2OCOCCC3)c([N+](=O)[O-])n1,0.2
C#Cc1cn(CC[C@@]23CCCC[C@@H]2OCOCCC3)c([N+](=O)[O-])n1,0.0